## Computed conformers of c1cc(O[C@H]2C[C@@H]3COCC[C@@H]3O2)ccn1 (gas phase, atoms numbered as in the SMILES, hydrogens last, ±0.1 kcal/mol)

conformer	shape	relative energy (kcal/mol)
1	C2-C3-O4-C5 -169°; C3-O4-C5-C6 172°; C6 on C7 equatorial; O13 on C12 axial	0.00
2	C2-C3-O4-C5 -170°; C3-O4-C5-C6 174°; C6 on C7 axial; O13 on C12 equatorial	1.12
3	C2-C3-O4-C5 5°; C3-O4-C5-C6 176°; C6 on C7 axial; O13 on C12 equatorial	1.15
4	C2-C3-O4-C5 177°; C3-O4-C5-C6 77°; C6 on C7 equatorial; O13 on C12 axial	2.46